**Reaction thermochemistry (calculated, gas phase, 298.15 K, ±0.8 kcal/mol)**

reaction: heat of reaction (kcal/mol)
CC(=O)Nc1ccc(N(C)C)s1 + chlorine (ClCl) ⇌ CC(=O)Nc1sc(N(C)C)cc1Cl + hydrogen chloride (Cl): -30.3
CC(=O)Nc1ccc(N(C)C)s1 + nitric acid (O[N+](=O)[O-]) ⇌ CC(=O)Nc1cc([N+](=O)[O-])c(N(C)C)s1 + water (O): -28.9
CN(C)[SiH2]OCCc1ccccc1 + chlorine (ClCl) ⇌ CN(CCl)[SiH2]OCCc1ccccc1 + hydrogen chloride (Cl): -35.0
CN(C)[SiH2]OCCc1ccccc1 + chlorine (ClCl) ⇌ CN(C)[SiH2]OC(Cl)Cc1ccccc1 + hydrogen chloride (Cl): -34.0
C#Cc1ccc(C(=O)O)[nH]1 ⇌ C#Cc1ccc[nH]1 + carbon dioxide (O=C=O): -1.1
C#Cc1ccc(C(=O)O)[nH]1 + methane (C) ⇌ acetylene (C#C) + Cc1ccc(C(=O)O)[nH]1: 6.9